Conformers, calculated (isolated molecules, atoms numbered as in the SMILES, hydrogens last, ±0.1 kcal/mol):

**CCO[C@@H](C(=O)N(CN)[C@H]1CCCN[C@@H]1C(C)(C)C)[N+](=O)[O-]**

{"conformer": "1", "shape": "C1-C2-O3-C4 -170°; C2-O3-C4-C5 -40°; O3-C4-C5-O6 97°; C4-C5-N7-C8 173°; C5-N7-C8-N9 71°", "delta_e_kcal_per_mol": 0.00}
{"conformer": "2", "shape": "C1-C2-O3-C4 70°; C2-O3-C4-C5 149°; O3-C4-C5-O6 65°; C4-C5-N7-C8 -8°; C5-N7-C8-N9 64°; N7 on C10 equatorial; C16 on C15 equatorial", "delta_e_kcal_per_mol": 0.34}
{"conformer": "3", "shape": "C1-C2-O3-C4 -69°; C2-O3-C4-C5 111°; O3-C4-C5-O6 -7°; C4-C5-N7-C8 -4°; C5-N7-C8-N9 56°; N7 on C10 equatorial; C16 on C15 equatorial", "delta_e_kcal_per_mol": 2.31}
{"conformer": "4", "shape": "C1-C2-O3-C4 82°; C2-O3-C4-C5 81°; O3-C4-C5-O6 1°; C4-C5-N7-C8 171°; C5-N7-C8-N9 -67°; N7 on C10 equatorial; C16 on C15 equatorial", "delta_e_kcal_per_mol": 2.50}
{"conformer": "5", "shape": "C1-C2-O3-C4 71°; C2-O3-C4-C5 146°; O3-C4-C5-O6 50°; C4-C5-N7-C8 -12°; C5-N7-C8-N9 75°", "delta_e_kcal_per_mol": 3.48}

**COC(=O)[C@@H]1C[C@@H](C[C@]2([N+](=O)[O-])CCSC2)CN1**

{"conformer": "1", "shape": "C1-O2-C3-O4 0°; O2-C3-C5-C6 -65°; C6-C7-C8-C9 -168°; C7-C8-C9-N10 57°; C8-C9-N10-O11 66°", "delta_e_kcal_per_mol": 0.00}
{"conformer": "2", "shape": "C1-O2-C3-O4 -2°; O2-C3-C5-C6 -68°; C6-C7-C8-C9 -65°; C7-C8-C9-N10 -49°; C8-C9-N10-O11 101°; hydrogen bond N18-H···O4 2.22 Å", "delta_e_kcal_per_mol": 0.04}
{"conformer": "3", "shape": "C1-O2-C3-O4 0°; O2-C3-C5-C6 -74°; C6-C7-C8-C9 -172°; C7-C8-C9-N10 -67°; C8-C9-N10-O11 119°; hydrogen bond N18-H···O4 2.21 Å", "delta_e_kcal_per_mol": 0.20}
{"conformer": "4", "shape": "C1-O2-C3-O4 -1°; O2-C3-C5-C6 -68°; C6-C7-C8-C9 -80°; C7-C8-C9-N10 -54°; C8-C9-N10-O11 103°", "delta_e_kcal_per_mol": 1.04}
{"conformer": "5", "shape": "C1-O2-C3-O4 1°; O2-C3-C5-C6 113°; C6-C7-C8-C9 -171°; C7-C8-C9-N10 53°; C8-C9-N10-O11 68°", "delta_e_kcal_per_mol": 1.18}